## Computed isomers (gas phase, 298.15 K)

### C8H13BrO (±0.009 eV)

isomer	relative enthalpy (eV)
Br[C@H]1CC[C@H]([C@@H]2CO2)CC1	0.000
Br[C@H]1CC[C@@H]([C@@H]2CO2)CC1	0.004

### C9H10O3S (±0.02 eV)

isomer	relative enthalpy (eV)
C=Cc1cccc(S(=O)(=O)OC)c1	0.933
COc1ccc(S)cc1OC(C)=O	0.293
O=C(OCc1ccccc1)[C@@H](O)S	0.000
COc1cccc(SC)c1C(=O)O	0.087
O=C(/C=C(\O)CO)Cc1cccs1	0.490

### C10H13FN4O3S2Si (±0.013 eV)

isomer	relative enthalpy (eV)
C#C[C@@H]([Si@](C)(CF)c1cnnc(C(=O)CS)n1)S(N)(=O)=O	0.000
C#C[C@@H]([Si@@](C)(CF)c1cnnc(C(=O)CS)n1)S(N)(=O)=O	0.039

### C13H18O (±0.03 eV)

isomer	relative enthalpy (eV)
OCC[C@@H]1CCCc2ccccc2C1	0.138
C=C(C)CCCc1ccc(OC)cc1	1.061
Cc1ccc(C[C@@H](C=O)C(C)C)cc1	0.244
C=C(C)[C@@H](CO)Cc1ccc(C)cc1	0.668
CC(=O)CCCCc1ccc(C)cc1	0.000
CC(C)CC(=O)CCc1ccccc1	0.012
OC[C@@H]1CCC[C@H](c2ccccc2)C1	0.042
C=CCCCCc1ccc(OC)cc1	1.238
C#C[C@@]12CCCC[C@@]13CCCO[C@H]3C2	2.624
CC(C)c1cccc(/C=C/CCO)c1	0.639
CC(C)(C)/C(=C/c1ccco1)C1CC1	2.144
C=CC[C@H]1CC[C@H](c2ccco2)CC1	1.132

### C7H13NO2 (±0.02 eV)

isomer	relative enthalpy (eV)
CCN1CCO[C@@H](C=O)C1	0.563
CC(C)COC(=N)CC=O	0.000
C=C(CO/C=C/CN)OC	1.640
C=C[C@@H](CN)O/C=C\OC	1.887

### C8H10O2S (±0.02 eV)

isomer	relative enthalpy (eV)
CC#CC(=O)CCC(=O)SC	2.168
C[S@@](=O)COc1ccccc1	1.932
CC(C)c1cscc1C(=O)O	0.000
O=C(CCO)Cc1cccs1	1.004
C=C[C@@H](c1ccco1)[S@](C)=O	2.664
COc1cc(SC)ccc1O	1.137
CS(=O)(=O)[C@H]1[C@@H]2C=CC=C[C@@H]21	2.346
CS/C=C/C=C/C=C/C(=O)O	1.409
C[S@@](=O)Cc1cccc(O)c1	1.251
C#C[C@@H]1CCS[C@H]1C(=O)OC	2.164
CC(=O)C[C@@H](O)c1cccs1	0.856
COCC(=O)Cc1cccs1	1.577

### C16H30N4O2 (±0.014 eV)

isomer	relative enthalpy (eV)
COC(=O)[C@@H]1CN[C@@H]2C[C@H](CN)CN[C@]21NC1CCCCC1	0.112
COC(=O)[C@@H]1CN[C@H]2C[C@@H](CN)CN[C@@]21NC1CCCCC1	0.101
COC(=O)[C@@H]1CN[C@@H]2C[C@H](CN)CN[C@@]21NC1CCCCC1	0.076
COC(=O)[C@@H]1CN[C@@H]2C[C@@H](CN)CN[C@@]21NC1CCCCC1	0.000

### C12H19N3O2S (±0.012 eV)

isomer	relative enthalpy (eV)
NN[C@H]1CC[C@H](S(=O)(=O)Nc2ccccc2)CC1	0.000
NN[C@H]1CC[C@@H](S(=O)(=O)Nc2ccccc2)CC1	0.054